# Bond dissociation enthalpy by substituent (calculated, gas phase, 298.15 K, machine-learned potential, ±0.6 kcal/mol)

substituent: molecule | product | bond dissociation enthalpy (kcal/mol)
carboxy: CC(C)(C)C1CCN(C(=O)O)C(=O)C1 | CC(C)(C)C1[CH]C(=O)N(C(=O)O)CC1 + [H] | 91.9
methylsulfonyl: CC(C)(C)C1CCN(S(C)(=O)=O)C(=O)C1 | CC(C)(C)C1[CH]C(=O)N(S(C)(=O)=O)CC1 + [H] | 92.2
cyano: CC(C)(C)C1CCN(C#N)C(=O)C1 | CC(C)(C)C1[CH]C(=O)N(C#N)CC1 + [H] | 92.5
trifluoromethyl: CC(C)(C)C1CCN(C(F)(F)F)C(=O)C1 | CC(C)(C)C1[CH]C(=O)N(C(F)(F)F)CC1 + [H] | 92.6
methylthio: CSN1CCC(C(C)(C)C)CC1=O | CSN1CCC(C(C)(C)C)[CH]C1=O + [H] | 92.8
hydroxymethyl: CC(C)(C)C1CCN(CO)C(=O)C1 | CC(C)(C)C1[CH]C(=O)N(CO)CC1 + [H] | 93.2
aminomethyl: CC(C)(C)C1CCN(CN)C(=O)C1 | CC(C)(C)C1[CH]C(=O)N(CN)CC1 + [H] | 93.2
acetamido: CC(=O)NN1CCC(C(C)(C)C)CC1=O | CC(=O)NN1CCC(C(C)(C)C)[CH]C1=O + [H] | 93.3
methyl: CN1CCC(C(C)(C)C)CC1=O | CN1CCC(C(C)(C)C)[CH]C1=O + [H] | 93.4
dimethylamino: CN(C)N1CCC(C(C)(C)C)CC1=O | CN(C)N1CCC(C(C)(C)C)[CH]C1=O + [H] | 93.5
fluoro: CC(C)(C)C1CCN(F)C(=O)C1 | CC(C)(C)C1[CH]C(=O)N(F)CC1 + [H] | 93.9
methoxy: CON1CCC(C(C)(C)C)CC1=O | CON1CCC(C(C)(C)C)[CH]C1=O + [H] | 95.4

isopropyl: CC(C)CNC(=O)c1cccc(S)c1 | CC(C)CNC(=O)c1[c]c(S)ccc1 + [H] | 111.3
methylthio: CSCNC(=O)c1cccc(S)c1 | CSCNC(=O)c1[c]c(S)ccc1 + [H] | 111.3
trifluoromethyl: O=C(NCC(F)(F)F)c1cccc(S)c1 | O=C(NCC(F)(F)F)c1[c]c(S)ccc1 + [H] | 111.5
dimethylamino: CN(C)CNC(=O)c1cccc(S)c1 | CN(C)CNC(=O)c1[c]c(S)ccc1 + [H] | 111.5
methoxy: COCNC(=O)c1cccc(S)c1 | COCNC(=O)c1[c]c(S)ccc1 + [H] | 111.7
H: CNC(=O)c1cccc(S)c1 | CNC(=O)c1[c]c(S)ccc1 + [H] | 111.7
methyl: CCNC(=O)c1cccc(S)c1 | CCNC(=O)c1[c]c(S)ccc1 + [H] | 111.7
amino: NCNC(=O)c1cccc(S)c1 | NCNC(=O)c1[c]c(S)ccc1 + [H] | 111.8
benzyl: O=C(NCCc1ccccc1)c1cccc(S)c1 | O=C(NCCc1ccccc1)c1[c]c(S)ccc1 + [H] | 111.8
ethynyl: C#CCNC(=O)c1cccc(S)c1 | C#CCNC(=O)c1[c]c(S)ccc1 + [H] | 111.9
methylsulfonyl: CS(=O)(=O)CNC(=O)c1cccc(S)c1 | CS(=O)(=O)CNC(=O)c1[c]c(S)ccc1 + [H] | 115.0
bromo: O=C(NCBr)c1cccc(S)c1 | O=C(NCBr)c1[c]c(S)ccc1 + [H] | 115.1